## Calculated reaction energies (isolated molecules, 298.15 K, machine-learned potential, ±0.03 eV)

reaction	type	reaction enthalpy (eV)
Cc1ccc(C2=CC2C(=O)O)cc1 -> Cc1ccc(C2=CC2)cc1 + carbon dioxide, O=C=O	loss of carbon dioxide	-0.096